## Conformers, calculated (gas phase, atoms numbered as in the SMILES, hydrogens last, from a machine-learned potential, ±0.1 kcal/mol)

### O/N=C\c1cccc(C/C=C/c2cnns2)c1

conformer  shape                                                                                               relative energy (kcal/mol)
1          H18-O1-N2-C3 179°; N2-C3-C4-C5 -179°; C7-C8-C9-C10 91°; C8-C9-C10-C11 1°; C10-C11-C12-C13 -180°     0.00
2          H18-O1-N2-C3 179°; N2-C3-C4-C5 3°; C7-C8-C9-C10 -88°; C8-C9-C10-C11 0°; C10-C11-C12-C13 178°        0.13
3          H18-O1-N2-C3 180°; N2-C3-C4-C5 -179°; C7-C8-C9-C10 116°; C8-C9-C10-C11 119°; C10-C11-C12-C13 -176°  0.37
4          H18-O1-N2-C3 180°; N2-C3-C4-C5 -178°; C7-C8-C9-C10 65°; C8-C9-C10-C11 -120°; C10-C11-C12-C13 175°   0.39
5          H18-O1-N2-C3 180°; N2-C3-C4-C5 180°; C7-C8-C9-C10 95°; C8-C9-C10-C11 119°; C10-C11-C12-C13 -178°    0.52

### O/N=C/c1cccc(CO[C@@H]2CCSCS2)n1

conformer  shape                                                                                                                   relative energy (kcal/mol)
1          H18-O1-N2-C3 -179°; N2-C3-C4-C5 2°; C7-C8-C9-O10 -30°; C8-C9-O10-C11 -107°; C9-O10-C11-C12 -172°; O10 on C11 axial      0.00
2          H18-O1-N2-C3 -179°; N2-C3-C4-C5 2°; C7-C8-C9-O10 13°; C8-C9-O10-C11 -177°; C9-O10-C11-C12 -162°; O10 on C11 equatorial  1.39
3          H18-O1-N2-C3 -179°; N2-C3-C4-C5 -168°; C7-C8-C9-O10 150°; C8-C9-O10-C11 -91°; C9-O10-C11-C12 -169°; O10 on C11 axial    3.03
4          H18-O1-N2-C3 -180°; N2-C3-C4-C5 0°; C7-C8-C9-O10 -18°; C8-C9-O10-C11 159°; C9-O10-C11-C12 54°; O10 on C11 equatorial    3.13
5          H18-O1-N2-C3 -180°; N2-C3-C4-C5 4°; C7-C8-C9-O10 62°; C8-C9-O10-C11 67°; C9-O10-C11-C12 43°; O10 on C11 equatorial      4.09

### O/N=C/c1cccc(COc2ccncc2)c1

conformer  shape                                                                                              relative energy (kcal/mol)
1          H18-O1-N2-C3 180°; N2-C3-C4-C5 -179°; C7-C8-C9-O10 32°; C8-C9-O10-C11 73°; C9-O10-C11-C12 -1°      0.00
2          H18-O1-N2-C3 -180°; N2-C3-C4-C5 -1°; C7-C8-C9-O10 -153°; C8-C9-O10-C11 73°; C9-O10-C11-C12 178°    0.18
3          H18-O1-N2-C3 179°; N2-C3-C4-C5 -1°; C7-C8-C9-O10 30°; C8-C9-O10-C11 73°; C9-O10-C11-C12 -1°        0.33
4          H18-O1-N2-C3 -180°; N2-C3-C4-C5 -178°; C7-C8-C9-O10 -152°; C8-C9-O10-C11 73°; C9-O10-C11-C12 179°  0.35
5          H18-O1-N2-C3 180°; N2-C3-C4-C5 179°; C7-C8-C9-O10 51°; C8-C9-O10-C11 -178°; C9-O10-C11-C12 180°    0.66

### O/N=C\c1cccc(O)c1

conformer  shape                                                   relative energy (kcal/mol)
1          H11-O1-N2-C3 180°; N2-C3-C4-C5 180°; C7-C8-O9-H16 180°  0.00
2          H11-O1-N2-C3 180°; N2-C3-C4-C5 -180°; C7-C8-O9-H16 0°   0.66
3          H11-O1-N2-C3 180°; N2-C3-C4-C5 0°; C7-C8-O9-H16 0°      0.70
4          H11-O1-N2-C3 -180°; N2-C3-C4-C5 1°; C7-C8-O9-H16 179°   0.78